# Calculated enthalpies of isomers of C9H14O3 (isolated molecules, 298.15 K, ±0.9 kJ/mol)

{"isomer": "O=C1OC[C@H](C2CC2)[C@@H]1CCO", "relative_enthalpy_kj_per_mol": 2}
{"isomer": "O=C1OC[C@H](C2CC2)[C@H]1CCO", "relative_enthalpy_kj_per_mol": 0}